Proton affinities, computed (isolated molecules, 298.15 K, ±0.6 kcal/mol)

COCC1OC1C#N

{"ion_formed": "COCC1OC1C#[NH+]", "atom": "N", "proton_affinity_kcal_per_mol": 190.5}
{"ion_formed": "C[OH+]CC1OC1C#N", "atom": "O", "proton_affinity_kcal_per_mol": 190.4}
{"ion_formed": "COCC1[OH+]C1C#N", "atom": "O", "proton_affinity_kcal_per_mol": 185.0}

COCC1OC1OC

{"ion_formed": "COC1OC1C[OH+]C", "atom": "O", "proton_affinity_kcal_per_mol": 206.7}
{"ion_formed": "COCC1OC1[OH+]C", "atom": "O", "proton_affinity_kcal_per_mol": 206.1}

COCC1OC1Oc1ccccc1

{"ion_formed": "C[OH+]CC1OC1Oc1ccccc1", "atom": "O", "proton_affinity_kcal_per_mol": 198.7}

COCC1OC1S(C)=O

{"ion_formed": "COCC1OC1S(C)=[OH+]", "atom": "O", "proton_affinity_kcal_per_mol": 216.9}

COCC1OC1c1ccc(OC)cc1

{"ion_formed": "COc1ccc(C2OC2C[OH+]C)cc1", "atom": "O", "proton_affinity_kcal_per_mol": 202.1}
{"ion_formed": "COCC1OC1c1ccc([OH+]C)cc1", "atom": "O", "proton_affinity_kcal_per_mol": 188.5}

COc1ccc(C2OC2C(F)F)cc1

{"ion_formed": "C[OH+]c1ccc(C2OC2C(F)F)cc1", "atom": "O", "proton_affinity_kcal_per_mol": 185.4}

COc1ccc(C2OC2CC(C)=O)cc1

{"ion_formed": "C[OH+]c1ccc(C2OC2CC(C)=O)cc1", "atom": "O", "proton_affinity_kcal_per_mol": 190.2}

COc1ccc(C2OC2S(C)(=O)=O)cc1

{"ion_formed": "COc1ccc(C2OC2S(C)(=O)=[OH+])cc1", "atom": "O", "proton_affinity_kcal_per_mol": 197.5}
{"ion_formed": "C[OH+]c1ccc(C2OC2S(C)(=O)=O)cc1", "atom": "O", "proton_affinity_kcal_per_mol": 186.0}

COc1ccc(C2OC2S(C)=O)cc1

{"ion_formed": "COc1ccc(C2OC2S(C)=[OH+])cc1", "atom": "O", "proton_affinity_kcal_per_mol": 214.0}
{"ion_formed": "C[OH+]c1ccc(C2OC2S(C)=O)cc1", "atom": "O", "proton_affinity_kcal_per_mol": 185.4}

CP(C)C1OC1CC(=O)O

{"ion_formed": "C[PH+](C)C1OC1CC(=O)O", "atom": "P", "proton_affinity_kcal_per_mol": 225.5}
{"ion_formed": "CP(C)C1[OH+]C1CC(=O)O", "atom": "O", "proton_affinity_kcal_per_mol": 206.7}

CP(C)C1OC1N

{"ion_formed": "C[PH+](C)C1OC1N", "atom": "P", "proton_affinity_kcal_per_mol": 223.6}
{"ion_formed": "CP(C)C1OC1[NH3+]", "atom": "N", "proton_affinity_kcal_per_mol": 213.5}

CP(C)C1OC1c1ccc(C#N)cc1

{"ion_formed": "C[PH+](C)C1OC1c1ccc(C#N)cc1", "atom": "P", "proton_affinity_kcal_per_mol": 218.5}
{"ion_formed": "CP(C)C1OC1c1ccc(C#[NH+])cc1", "atom": "N", "proton_affinity_kcal_per_mol": 196.6}
{"ion_formed": "CP(C)C1[OH+]C1c1ccc(C#N)cc1", "atom": "O", "proton_affinity_kcal_per_mol": 193.4}